Vibrations (computed, gas phase, harmonic)

C#C[C@@H]1CCCCO[C@](C=C)([C@@H](COC)[C@@H]2C[C@@H](OCC)N2)[C@@H]1O, C19H31NO4

Harmonic vibrations (cm^-1): 20, 32, 49, 59, 63, 79, 88, 97, 101, 118, 128, 137, 157, 164, 176, 186, 204, 220, 228, 234, 244, 254, 266, 272, 290, 299, 316, 343, 370, 373, 401, 416, 432, 439, 454, 464, 504, 526, 534, 561, 581, 612, 642, 653, 683, 703, 746, 760, 798, 816, 822, 840, 861, 881, 920, 928, 941, 941, 945, 956, 966, 975, 999, 1000, 1016, 1024, 1031, 1049, 1055, 1070, 1076, 1097, 1108, 1121, 1133, 1138, 1142, 1147, 1158, 1164, 1174, 1184, 1186, 1193, 1209, 1229, 1235, 1247, 1260, 1271, 1274, 1284, 1292, 1307, 1310, 1318, 1325, 1330, 1337, 1344, 1348, 1361, 1372, 1381, 1389, 1396, 1401, 1409, 1414, 1433, 1437, 1446, 1448, 1468, 1473, 1479, 1485, 1492, 1493, 1493, 1499, 1508, 1511, 1524, 1532, 1537, 1686, 2159, 2986, 2992, 3014, 3021, 3022, 3030, 3035, 3042, 3047, 3049, 3052, 3053, 3066, 3068, 3076, 3077, 3090, 3094, 3095, 3108, 3119, 3129, 3131, 3135, 3150, 3167, 3179, 3237, 3458, 3515, 3794
Zero-point energy: 13.125 eV
Entropy at 298.15 K (vibrations below 60 cm^-1 counted as 60): 713.2 J/(mol K)
Rotational constants (GHz): 0.330, 0.161, 0.128

C=CCNC(=S)NC=C, C6H10N2S

Harmonic vibrations (cm^-1): 52, 86, 96, 102, 158, 180, 255, 303, 376, 412, 496, 519, 575, 584, 646, 671, 699, 770, 858, 919, 950, 959, 1013, 1016, 1030, 1087, 1164, 1246, 1262, 1303, 1311, 1316, 1344, 1398, 1443, 1462, 1492, 1527, 1578, 1688, 1706, 3022, 3096, 3140, 3156, 3169, 3225, 3240, 3264, 3579, 3644
Zero-point energy: 4.252 eV
Entropy at 298.15 K (vibrations below 60 cm^-1 counted as 60): 421.2 J/(mol K)
Rotational constants (GHz): 1.605, 1.032, 0.651

C(=C\C1CCC1)/C1CCC1, C10H16

Harmonic vibrations (cm^-1): 37, 81, 86, 116, 146, 223, 280, 313, 376, 455, 505, 615, 658, 777, 778, 788, 820, 840, 911, 914, 937, 938, 949, 954, 991, 991, 994, 1040, 1042, 1099, 1103, 1165, 1202, 1204, 1208, 1227, 1255, 1255, 1256, 1257, 1258, 1264, 1269, 1283, 1285, 1297, 1322, 1348, 1416, 1482, 1482, 1491, 1491, 1516, 1517, 1715, 3051, 3052, 3053, 3054, 3059, 3059, 3066, 3067, 3111, 3112, 3114, 3116, 3117, 3118, 3131, 3132
Zero-point energy: 6.424 eV
Entropy at 298.15 K (vibrations below 60 cm^-1 counted as 60): 412.1 J/(mol K)
Rotational constants (GHz): 4.997, 0.460, 0.438

COc1nc2c(c3cnncc13)CCO2, C10H9N3O2

Harmonic vibrations (cm^-1): 86, 93, 127, 141, 172, 190, 204, 228, 275, 324, 374, 425, 448, 470, 536, 556, 642, 685, 711, 731, 740, 766, 817, 864, 870, 922, 939, 968, 970, 1015, 1031, 1043, 1085, 1129, 1166, 1185, 1218, 1228, 1237, 1260, 1303, 1313, 1329, 1362, 1398, 1428, 1444, 1454, 1495, 1496, 1501, 1507, 1526, 1531, 1586, 1645, 1663, 3047, 3064, 3070, 3103, 3146, 3150, 3171, 3179, 3198
Zero-point energy: 5.020 eV
Entropy at 298.15 K (vibrations below 60 cm^-1 counted as 60): 445.6 J/(mol K)
Rotational constants (GHz): 0.792, 0.636, 0.355

N#CC/C=N/OC(=O)CC1CCC1, C9H12N2O2

Harmonic vibrations (cm^-1): 15, 33, 46, 69, 82, 104, 140, 170, 201, 260, 318, 326, 359, 372, 409, 510, 572, 581, 640, 727, 775, 803, 876, 889, 914, 921, 938, 949, 970, 977, 987, 998, 1061, 1111, 1128, 1144, 1159, 1205, 1226, 1242, 1259, 1260, 1272, 1280, 1298, 1310, 1351, 1368, 1417, 1463, 1465, 1484, 1492, 1519, 1694, 1850, 2303, 3041, 3050, 3052, 3063, 3071, 3073, 3089, 3115, 3127, 3127, 3138, 3144
Zero-point energy: 5.479 eV
Entropy at 298.15 K (vibrations below 60 cm^-1 counted as 60): 492.2 J/(mol K)
Rotational constants (GHz): 2.821, 0.236, 0.234

CC(C)(C)c1cc(NS(=O)(=O)c2nncc3cnccc23)c[nH]1, C15H17N5O2S

Harmonic vibrations (cm^-1): 10, 15, 32, 34, 82, 93, 117, 132, 167, 183, 192, 208, 232, 262, 276, 290, 295, 297, 323, 331, 346, 380, 390, 410, 424, 427, 462, 484, 499, 507, 536, 550, 559, 586, 600, 636, 652, 682, 705, 721, 759, 780, 812, 822, 823, 842, 854, 883, 924, 934, 944, 957, 963, 968, 976, 992, 1010, 1014, 1031, 1049, 1053, 1073, 1122, 1143, 1200, 1206, 1218, 1240, 1246, 1258, 1295, 1300, 1321, 1334, 1337, 1361, 1366, 1401, 1403, 1419, 1428, 1430, 1433, 1462, 1483, 1486, 1488, 1494, 1509, 1510, 1512, 1519, 1563, 1585, 1607, 1639, 1654, 3026, 3028, 3035, 3098, 3102, 3111, 3113, 3116, 3118, 3159, 3174, 3196, 3240, 3261, 3283, 3574, 3684
Zero-point energy: 8.547 eV
Entropy at 298.15 K (vibrations below 60 cm^-1 counted as 60): 615.4 J/(mol K)
Rotational constants (GHz): 0.368, 0.169, 0.142